# Computed bond dissociation enthalpies (isolated molecules, 298.15 K, some bonds left out, machine-learned potential, ±2 kJ/mol)

## Oc1cccnc1F

bond,radicals formed,bond dissociation enthalpy (kJ/mol)
C-F,Oc1[c]nccc1 + fluorine atom ([F]),523
C-H,Oc1[c]ccnc1F + hydrogen atom ([H]),482
C-H,Oc1c[c]cnc1F + hydrogen atom ([H]),478
C-O,hydroxyl radical ([OH]) + Fc1[c]cccn1,473
C-H,Oc1cc[c]nc1F + hydrogen atom ([H]),461
O-H,[O]c1cccnc1F + hydrogen atom ([H]),375

## CP(C)(=O)CC[N+](=O)[O-]

bond,radicals formed,bond dissociation enthalpy (kJ/mol)
C-H,[CH2]P(C)(=O)CC[N+](=O)[O-] + hydrogen atom ([H]),431
C-H,CP(C)(=O)[CH]C[N+](=O)[O-] + hydrogen atom ([H]),414
C-H,CP(C)(=O)C[CH][N+](=O)[O-] + hydrogen atom ([H]),395
C-C,[CH2]P(C)(C)=O + [CH2][N+](=O)[O-],377
C-P,methyl radical ([CH3]) + C[P](=O)CC[N+](=O)[O-],364
C-P,C[P](C)=O + [CH2]C[N+](=O)[O-],358
C-N,[CH2]CP(C)(C)=O + O=[N+][O-],253

## Cc1ccc(CCCl)cc1

bond,radicals formed,bond dissociation enthalpy (kJ/mol)
C-H,Cc1[c]cc(CCCl)cc1 + hydrogen atom ([H]),471
C-H,Cc1c[c]c(CCCl)cc1 + hydrogen atom ([H]),471
C-C,methyl radical ([CH3]) + ClCCc1cc[c]cc1,433
C-C,Cc1cc[c]cc1 + [CH2]CCl,431
C-H,Cc1ccc(C[CH]Cl)cc1 + hydrogen atom ([H]),410
C-H,[CH2]c1ccc(CCCl)cc1 + hydrogen atom ([H]),374
C-H,Cc1ccc([CH]CCl)cc1 + hydrogen atom ([H]),369
C-Cl,[CH2]Cc1ccc(C)cc1 + chlorine atom ([Cl]),358
C-C,[CH2]c1ccc(C)cc1 + [CH2]Cl,321

## C=CN1CCC(CO)CC1

bond,radicals formed,bond dissociation enthalpy (kJ/mol)
C-H,[CH]=CN1CCC(CO)CC1 + hydrogen atom ([H]),470
C-H,C=[C]N1CCC(CO)CC1 + hydrogen atom ([H]),447
O-H,C=CN1CCC(C[O])CC1 + hydrogen atom ([H]),438
C-H,C=CN1C[CH]C(CO)CC1 + hydrogen atom ([H]),420
C-H,C=CN1CC[C](CO)CC1 + hydrogen atom ([H]),410
C-N,vinyl radical ([CH]=C) + OCC1CC[N]CC1,407
C-H,C=CN1CCC([CH]O)CC1 + hydrogen atom ([H]),399
C-O,[CH2]C1CCN(C=C)CC1 + hydroxyl radical ([OH]),395
C-H,C=CN1[CH]CC(CO)CC1 + hydrogen atom ([H]),384
C-C,C=CN1CC[CH]CC1 + [CH2]O,362

## CC(=O)OCNc1cccc(C=O)c1

bond,radicals formed,bond dissociation enthalpy (kJ/mol)
C-H,CC(=O)OCNc1cc[c]c(C=O)c1 + hydrogen atom ([H]),479
C-H,CC(=O)OCNc1[c]c(C=O)ccc1 + hydrogen atom ([H]),477
C-H,CC(=O)OCNc1[c]ccc(C=O)c1 + hydrogen atom ([H]),473
C-H,CC(=O)OCNc1c[c]cc(C=O)c1 + hydrogen atom ([H]),473
C-N,CC(=O)OC[NH] + O=Cc1c[c]ccc1,440
C-O,acetyl radical (C[C]=O) + [O]CNc1cccc(C=O)c1,427
C-C,CC(=O)OCNc1c[c]ccc1 + formyl radical ([CH]=O),416
C-H,[CH2]C(=O)OCNc1cccc(C=O)c1 + hydrogen atom ([H]),412
C-H,CC(=O)O[CH]Nc1cccc(C=O)c1 + hydrogen atom ([H]),408
C-C,methyl radical ([CH3]) + O=[C]OCNc1cccc(C=O)c1,395
N-H,CC(=O)OC[N]c1cccc(C=O)c1 + hydrogen atom ([H]),394
C-H,CC(=O)OCNc1cccc([C]=O)c1 + hydrogen atom ([H]),381
C-O,CC([O])=O + [CH2]Nc1cccc(C=O)c1,357
C-N,[CH2]OC(C)=O + [NH]c1cccc(C=O)c1,332

## Nc1ccc(-n2ccc(=O)cc2)cc1

bond,radicals formed,bond dissociation enthalpy (kJ/mol)
C-H,Nc1ccc(-n2c[c]c(=O)cc2)cc1 + hydrogen atom ([H]),484
C-H,Nc1c[c]c(-n2ccc(=O)cc2)cc1 + hydrogen atom ([H]),476
C-H,Nc1[c]cc(-n2ccc(=O)cc2)cc1 + hydrogen atom ([H]),475
C-H,Nc1ccc(-n2[c]cc(=O)cc2)cc1 + hydrogen atom ([H]),468
C-N,amino radical ([NH2]) + O=c1ccn(-c2cc[c]cc2)cc1,440
C-N,Nc1cc[c]cc1 + O=C1C=C[N]C=C1,382
N-H,[NH]c1ccc(-n2ccc(=O)cc2)cc1 + hydrogen atom ([H]),381

## C=CC(N)C(=O)OCS

bond,radicals formed,bond dissociation enthalpy (kJ/mol)
C-H,[CH]=CC(N)C(=O)OCS + hydrogen atom ([H]),469
C-H,C=[C]C(N)C(=O)OCS + hydrogen atom ([H]),459
N-H,C=CC([NH])C(=O)OCS + hydrogen atom ([H]),427
C-O,C=CC(N)[C]=O + [O]CS,413
C-H,C=CC(N)C(=O)O[CH]S + hydrogen atom ([H]),406
S-H,C=CC(N)C(=O)OC[S] + hydrogen atom ([H]),369
C-C,vinyl radical ([CH]=C) + N[CH]C(=O)OCS,335
C-S,[CH2]OC(=O)C(N)C=C + sulfanyl radical ([SH]),315
C-H,C=C[C](N)C(=O)OCS + hydrogen atom ([H]),300
C-C,C=C[CH]N + O=[C]OCS,300
C-N,C=C[CH]C(=O)OCS + amino radical ([NH2]),282

## NS(=O)(=O)Cc1cccc([N+](=O)[O-])n1

bond,radicals formed,bond dissociation enthalpy (kJ/mol)
C-H,NS(=O)(=O)Cc1cc[c]c([N+](=O)[O-])n1 + hydrogen atom ([H]),487
C-H,NS(=O)(=O)Cc1[c]ccc([N+](=O)[O-])n1 + hydrogen atom ([H]),481
C-H,NS(=O)(=O)Cc1c[c]cc([N+](=O)[O-])n1 + hydrogen atom ([H]),475
N-H,[NH]S(=O)(=O)Cc1cccc([N+](=O)[O-])n1 + hydrogen atom ([H]),453
C-C,[CH2]S(N)(=O)=O + O=[N+]([O-])c1ccc[c]n1,437
C-H,NS(=O)(=O)[CH]c1cccc([N+](=O)[O-])n1 + hydrogen atom ([H]),391
N-S,amino radical ([NH2]) + O=[N+]([O-])c1cccc(C[S](=O)=O)n1,334
C-S,N[S](=O)=O + [CH2]c1cccc([N+](=O)[O-])n1,271